# Computed bond dissociation enthalpies of C1CN(C2CC2)CCO1 (isolated molecules, 298.15 K, machine-learned potential, ±2 kJ/mol)

bond: radicals formed | bond dissociation enthalpy (kJ/mol)
- C-H: [CH]1CC1N1CCOCC1 + [H] (hydrogen atom) | 458.2
- C-H: C1CN([C]2CC2)CCO1 + [H] (hydrogen atom) | 418.0
- C-H: [CH]1CN(C2CC2)CCO1 + [H] (hydrogen atom) | 406.2
- C-H: [CH]1COCCN1C1CC1 + [H] (hydrogen atom) | 391.6
- C-N: C1COCC[N]1 + [CH]1CC1 | 383.1